**Vibrations (calculated, isolated molecules, harmonic)**

**C#C[C@H](NC)S(=O)(=O)[C@H]1CCCCOC1, C10H17NO3S**

Vibrational wavenumbers, cm⁻¹: 28, 46, 70, 91, 111, 145, 155, 183, 198, 215, 254, 262, 270, 308, 316, 329, 365, 372, 425, 459, 511, 539, 542, 571, 644, 657, 669, 724, 771, 793, 835, 855, 877, 885, 953, 977, 995, 1016, 1032, 1042, 1082, 1109, 1139, 1162, 1165, 1167, 1190, 1202, 1214, 1236, 1273, 1282, 1296, 1308, 1322, 1337, 1352, 1369, 1375, 1399, 1404, 1413, 1428, 1458, 1479, 1495, 1497, 1502, 1504, 1508, 1520, 1528, 2168, 2996, 3004, 3019, 3025, 3028, 3035, 3070, 3076, 3083, 3084, 3088, 3092, 3099, 3126, 3132, 3462, 3521
Zero-point energy: 7.335 eV
Entropy at 298.15 K (vibrations below 60 cm^-1 counted as 60): 523.1 J/(mol K)
Rotational constants (GHz): 0.844, 0.432, 0.372

**C#C[C@H](NC)S(=O)(=O)[C@@H]1CCCCOC1, C10H17NO3S**

Vibrational wavenumbers, cm⁻¹: 32, 48, 76, 76, 106, 137, 154, 176, 202, 209, 228, 260, 283, 312, 323, 332, 350, 375, 392, 459, 513, 536, 567, 575, 631, 660, 674, 729, 774, 791, 844, 853, 879, 905, 932, 979, 995, 1018, 1026, 1058, 1087, 1112, 1135, 1153, 1167, 1168, 1181, 1199, 1211, 1250, 1259, 1270, 1294, 1309, 1330, 1343, 1362, 1369, 1378, 1398, 1406, 1414, 1430, 1461, 1481, 1496, 1500, 1502, 1503, 1503, 1522, 1528, 2170, 3000, 3010, 3014, 3028, 3047, 3050, 3066, 3074, 3081, 3090, 3092, 3095, 3100, 3108, 3137, 3460, 3514
Zero-point energy: 7.336 eV
Entropy at 298.15 K (vibrations below 60 cm^-1 counted as 60): 526.6 J/(mol K)
Rotational constants (GHz): 1.026, 0.348, 0.306

**C#C[C@H](NC)c1ncc(N)c(C)c1Cl, C10H12ClN3**

Vibrational wavenumbers, cm⁻¹: 30, 58, 94, 100, 125, 145, 167, 182, 239, 250, 253, 289, 307, 332, 334, 354, 420, 451, 491, 529, 565, 589, 608, 639, 654, 656, 679, 765, 797, 830, 874, 910, 929, 994, 1020, 1041, 1057, 1110, 1156, 1167, 1205, 1234, 1272, 1303, 1321, 1338, 1347, 1413, 1437, 1459, 1490, 1499, 1500, 1502, 1511, 1528, 1609, 1634, 1668, 2155, 2996, 3029, 3066, 3075, 3091, 3125, 3153, 3166, 3462, 3533, 3565, 3666
Zero-point energy: 5.613 eV
Entropy at 298.15 K (vibrations below 60 cm^-1 counted as 60): 501.8 J/(mol K)
Rotational constants (GHz): 0.959, 0.429, 0.347

**C#C[C@H](NO)[P@](C)c1ccnnc1C=C, C10H12N3OP**

Vibrational wavenumbers, cm⁻¹: 32, 37, 58, 87, 113, 131, 148, 168, 185, 192, 233, 254, 266, 291, 306, 332, 390, 404, 451, 459, 498, 517, 541, 611, 634, 671, 674, 677, 701, 743, 818, 831, 860, 880, 907, 926, 969, 986, 993, 1018, 1036, 1066, 1088, 1108, 1129, 1147, 1211, 1230, 1247, 1296, 1320, 1335, 1374, 1382, 1418, 1466, 1469, 1482, 1488, 1565, 1591, 1678, 2168, 3026, 3037, 3132, 3133, 3155, 3165, 3190, 3209, 3260, 3459, 3484, 3832
Zero-point energy: 5.602 eV
Entropy at 298.15 K (vibrations below 60 cm^-1 counted as 60): 528.8 J/(mol K)
Rotational constants (GHz): 0.764, 0.433, 0.348

**C#C[C@H](NO)[P@@](C)c1ccnnc1C=C, C10H12N3OP**

Vibrational wavenumbers, cm⁻¹: 35, 46, 55, 89, 110, 124, 153, 169, 195, 211, 229, 242, 269, 277, 310, 318, 376, 388, 422, 454, 491, 538, 574, 612, 638, 672, 673, 693, 717, 780, 818, 832, 862, 886, 903, 911, 940, 971, 989, 1017, 1035, 1040, 1085, 1106, 1142, 1144, 1210, 1216, 1229, 1311, 1322, 1330, 1380, 1391, 1418, 1466, 1470, 1483, 1501, 1563, 1588, 1678, 2172, 3017, 3044, 3133, 3145, 3154, 3164, 3192, 3210, 3259, 3461, 3488, 3829
Zero-point energy: 5.602 eV
Entropy at 298.15 K (vibrations below 60 cm^-1 counted as 60): 529.3 J/(mol K)
Rotational constants (GHz): 0.820, 0.390, 0.348